Bond strengths, calculated (isolated molecules, 298.15 K, some bonds left out, from a machine-learned potential, ±0.5 kcal/mol):

C=CC(N=C=O)SC

{"bond": "C-S", "radicals_formed": "C=C[CH]N=C=O + C[S]", "bond_dissociation_enthalpy_kcal_per_mol": 54.2}
{"bond": "C-N", "radicals_formed": "C=C[CH]SC + [N]=C=O", "bond_dissociation_enthalpy_kcal_per_mol": 73.4}
{"bond": "C-S", "radicals_formed": "C=CC([S])N=C=O + [CH3]", "bond_dissociation_enthalpy_kcal_per_mol": 75.6}
{"bond": "C-H", "radicals_formed": "C=C[C](N=C=O)SC + [H]", "bond_dissociation_enthalpy_kcal_per_mol": 78.1}
{"bond": "C-C", "radicals_formed": "[CH]=C + CS[CH]N=C=O", "bond_dissociation_enthalpy_kcal_per_mol": 91.3}
{"bond": "C-H", "radicals_formed": "[CH2]SC(C=C)N=C=O + [H]", "bond_dissociation_enthalpy_kcal_per_mol": 96.4}
{"bond": "C-H", "radicals_formed": "C=[C]C(N=C=O)SC + [H]", "bond_dissociation_enthalpy_kcal_per_mol": 110.4}
{"bond": "C-H", "radicals_formed": "[CH]=CC(N=C=O)SC + [H]", "bond_dissociation_enthalpy_kcal_per_mol": 112.2}

NCCOP(=O)(O)O

{"bond": "C-C", "radicals_formed": "[CH2]N + [CH2]OP(=O)(O)O", "bond_dissociation_enthalpy_kcal_per_mol": 89.7}
{"bond": "C-N", "radicals_formed": "[NH2] + [CH2]COP(=O)(O)O", "bond_dissociation_enthalpy_kcal_per_mol": 92.9}
{"bond": "C-H", "radicals_formed": "N[CH]COP(=O)(O)O + [H]", "bond_dissociation_enthalpy_kcal_per_mol": 93.1}
{"bond": "C-H", "radicals_formed": "NC[CH]OP(=O)(O)O + [H]", "bond_dissociation_enthalpy_kcal_per_mol": 98.7}
{"bond": "C-O", "radicals_formed": "[CH2]CN + [O]P(=O)(O)O", "bond_dissociation_enthalpy_kcal_per_mol": 100.0}
{"bond": "N-H", "radicals_formed": "[NH]CCOP(=O)(O)O + [H]", "bond_dissociation_enthalpy_kcal_per_mol": 102.7}
{"bond": "O-H", "radicals_formed": "NCCOP([O])(=O)O + [H]", "bond_dissociation_enthalpy_kcal_per_mol": 114.2}
{"bond": "O-P", "radicals_formed": "NCC[O] + O=[P](O)O", "bond_dissociation_enthalpy_kcal_per_mol": 118.5}
{"bond": "O-P", "radicals_formed": "NCCO[P](=O)O + [OH]", "bond_dissociation_enthalpy_kcal_per_mol": 125.8}

OC1C2CC12

{"bond": "C-O", "radicals_formed": "[OH] + [CH]1C2CC12", "bond_dissociation_enthalpy_kcal_per_mol": 97.3}
{"bond": "C-H", "radicals_formed": "O[C]1C2CC12 + [H]", "bond_dissociation_enthalpy_kcal_per_mol": 99.8}
{"bond": "C-H", "radicals_formed": "OC1C2[CH]C12 + [H]", "bond_dissociation_enthalpy_kcal_per_mol": 101.5}
{"bond": "C-H", "radicals_formed": "OC1[C]2CC21 + [H]", "bond_dissociation_enthalpy_kcal_per_mol": 111.8}